Bonds broken and formed (computed, gas phase, 298.15 K, bond dissociation enthalpies in kJ/mol, from a machine-learned potential, ±2 kJ/mol):

NCOCOCBr + CCl → COCBr + NCOCCl: ΔH 18.5 kJ/mol
  broken: O-C in NCOCOCBr 369.4, C-Cl in CCl 349.7
  formed: O-C in COCBr 353.0, C-Cl in NCOCCl 347.6